**Isomers of C3H4F2N2O4 (computed, gas phase, 298.15 K, from a machine-learned potential, ±0.5 kcal/mol)**

isomer: ΔH relative to the lowest isomer listed (kcal/mol)
O=C(O)[C@@H](N[N+](=O)[O-])C(F)F: 10.7
O=C(O)[C@@H](NC(F)F)[N+](=O)[O-]: 0.0